## Bond dissociation enthalpy by substituent (computed, isolated molecules, 298.15 K, ±2 kJ/mol)

substituent: molecule, product, bond dissociation enthalpy (kJ/mol)
phenyl: Brc1cccc(OCc2ccccc2)c1, Brc1cccc(O[CH]c2ccccc2)c1 + [H], 357
methoxycarbonyl: COC(=O)COc1cccc(Br)c1, COC(=O)[CH]Oc1cccc(Br)c1 + [H], 376
amino: NCOc1cccc(Br)c1, N[CH]Oc1cccc(Br)c1 + [H], 400
ethyl: CCCOc1cccc(Br)c1, CC[CH]Oc1cccc(Br)c1 + [H], 405
bromo: BrCOc1cccc(Br)c1, Br[CH]Oc1cccc(Br)c1 + [H], 407

carbamoyl: CS(=O)(=O)c1cccc2ccc(C(N)=O)cc12, CS(=O)(=O)c1cccc2ccc(C(N)=O)[c]c12 + [H], 462
dimethylamino: CN(C)c1ccc2cccc(S(C)(=O)=O)c2c1, CN(C)c1[c]c2c(S(C)(=O)=O)cccc2cc1 + [H], 466
acetyl: CC(=O)c1ccc2cccc(S(C)(=O)=O)c2c1, CC(=O)c1[c]c2c(S(C)(=O)=O)cccc2cc1 + [H], 467
isopropyl: CC(C)c1ccc2cccc(S(C)(=O)=O)c2c1, CC(C)c1[c]c2c(S(C)(=O)=O)cccc2cc1 + [H], 468
hydroxy: CS(=O)(=O)c1cccc2ccc(O)cc12, CS(=O)(=O)c1cccc2ccc(O)[c]c12 + [H], 476

ethynyl: C#CCNC(=O)Cc1ccccc1, C#C[CH2] + [NH]C(=O)Cc1ccccc1, 350
dimethylamino: CN(C)CNC(=O)Cc1ccccc1, [CH2]N(C)C + [NH]C(=O)Cc1ccccc1, 384
cyclopropyl: O=C(Cc1ccccc1)NCC1CC1, [NH]C(=O)Cc1ccccc1 + [CH2]C1CC1, 396
aminomethyl: NCCNC(=O)Cc1ccccc1, [CH2]CN + [NH]C(=O)Cc1ccccc1, 414
fluoro: O=C(Cc1ccccc1)NCF, [NH]C(=O)Cc1ccccc1 + [CH2]F, 426